Distorted molecules, computed positions (Å) and forces (eV/Å, ±0.009). Atoms in the order of the SMILES, hydrogens last

CC(=O)N[C@@H]1C[C@H]1/C=C\[SiH3]

Energy above the relaxed shape: 1.001 eV

{"atoms": ["C", "C", "O", "N", "C", "C", "C", "C", "C", "Si", "H", "H", "H", "H", "H", "H", "H", "H", "H", "H", "H", "H", "H"],
 "positions": [[-0.811, 2.091, -2.621], [-0.151, 1.292, -1.569], [0.079, 1.773, -0.43], [0.207, 0.02, -1.912], [0.813, -0.858, -0.911], [0.365, -2.2, -0.731], [0.114, -1.171, 0.346], [0.925, -1.141, 1.614], [0.577, -0.432, 2.696], [-0.747, 0.645, 2.957], [-1.714, 2.544, -2.19], [-1.058, 1.474, -3.597], [-0.156, 2.865, -2.903], [0.062, -0.328, -2.795], [1.87, -0.666, -0.807], [1.083, -2.994, -0.51], [-0.47, -2.535, -1.213], [-0.828, -0.808, 0.389], [1.81, -1.822, 1.596], [1.361, -0.63, 3.561], [-1.858, 0.507, 2.017], [-0.225, 2.042, 2.959], [-1.342, 0.373, 4.291]],
 "forces": [[-1.629, -1.404, -1.875], [0.843, 0.171, 2.355], [-0.491, -1.121, -2.279], [0.402, 0.368, 3.448], [1.283, 2.633, -1.646], [1.353, -1.706, 1.752], [2.741, -0.768, 0.858], [-0.387, -0.894, -1.17], [4.559, -2.939, 1.252], [-2.135, 2.356, 0.972], [0.236, -0.225, -0.335], [0.321, 1.187, 2.024], [0.759, 1.044, -0.354], [-0.472, -0.683, -2.153], [0.145, -0.056, 0.046], [-0.111, 0.413, -0.162], [-2.022, -0.703, -1.301], [-2.78, 1.002, 0.26], [-0.621, 0.747, 0.145], [-1.781, 0.745, -1.494], [-0.078, -0.023, -0.331], [-0.239, -0.188, 0.002], [0.103, 0.047, -0.015]]}

O=N[C@@H](Cc1ccc(F)cc1)[C@@H]1CO1

Energy above the relaxed shape: 4.975 eV

{"atoms": ["O", "N", "C", "C", "C", "C", "C", "C", "F", "C", "C", "C", "C", "O", "H", "H", "H", "H", "H", "H", "H", "H", "H", "H"],
 "positions": [[-1.758, 0.733, -3.598], [-0.566, 0.904, -3.23], [-0.42, 0.838, -1.767], [0.272, -0.749, -1.441], [0.176, -1.02, -0.005], [-0.825, -1.614, 0.71], [-0.78, -1.815, 1.89], [0.483, -1.496, 2.676], [0.401, -1.719, 3.995], [1.557, -1.022, 1.999], [1.339, -0.659, 0.674], [0.047, 1.901, -1.038], [-0.245, 2.359, 0.332], [-0.896, 3.21, -0.693], [-1.629, 0.581, -1.253], [1.21, -0.466, -2.029], [-0.459, -1.459, -1.903], [-1.708, -1.787, 0.084], [-1.504, -2.191, 2.426], [2.506, -0.751, 2.516], [2.115, -0.194, 0.091], [1.061, 2.088, -1.509], [0.638, 2.787, 0.868], [-0.837, 1.581, 0.822]],
 "forces": [[3.003, 0.311, 0.813], [-2.487, 0.081, -0.44], [-7.771, -6.376, 1.477], [-2.068, 2.793, -2.351], [4.994, 1.848, -0.091], [-2.759, 1.758, -13.21], [6.38, 0.08, 12.191], [-3.282, -1.035, -1.515], [0.538, 0.03, -0.425], [1.137, 1.149, 1.686], [-0.299, -0.785, -0.723], [3.389, 4.711, 0.403], [0.584, -0.583, -1.535], [2.159, -3.104, 0.508], [2.981, 0.824, -1.743], [-0.661, -1.807, 1.397], [0.996, 0.784, -0.618], [-0.092, -0.394, 0.535], [-3.741, -1.925, 2.728], [-0.885, -0.362, -0.42], [0.308, 0.049, 0.134], [-0.886, 1.247, 0.976], [-1.196, -0.193, -0.282], [-0.343, 0.899, 0.508]]}